**Bond strengths (calculated, isolated molecules, 298.15 K, some bonds left out, ±0.02 eV)**

N#CC(N)C(=O)NCN

| bond | radicals formed | bond dissociation enthalpy (eV) |
| --- | --- | --- |
| C-C | [C]#N + N[CH]C(=O)NCN | 4.459 |
| C-N | N#C[CH]C(=O)NCN + [NH2] (amino radical) | 3.253 |
| C-C | N#C[CH]N + NCN[C]=O | 3.029 |
| C-N | N#CC(N)[C]=O + [NH]CN | 4.362 |
| C-N | N#CC(N)C([NH])=O + [CH2]N | 4.128 |
| C-N | [CH2]NC(=O)C(N)C#N + [NH2] (amino radical) | 3.592 |
| C-H | N#C[C](N)C(=O)NCN + [H] (hydrogen atom) | 3.173 |
| N-H | N#CC([NH])C(=O)NCN + [H] (hydrogen atom) | 4.439 |
| N-H | N#CC(N)C(=O)[N]CN + [H] (hydrogen atom) | 4.747 |
| C-H | N#CC(N)C(=O)N[CH]N + [H] (hydrogen atom) | 4.035 |
| N-H | N#CC(N)C(=O)NC[NH] + [H] (hydrogen atom) | 4.429 |

C#CC=CCC(=O)O

| bond | radicals formed | bond dissociation enthalpy (eV) |
| --- | --- | --- |
| C-C | [C]#C + [CH]=CCC(=O)O | 6.032 |
| C-C | [CH]=CC#C + [CH2]C(=O)O | 4.320 |
| C-C | C#CC=C[CH2] + O=[C]O | 3.210 |
| C-O | C#CC=CC[C]=O + [OH] (hydroxyl radical) | 4.742 |
| C-H | [C]#CC=CCC(=O)O + [H] (hydrogen atom) | 5.719 |
| C-H | C#C[C]=CCC(=O)O + [H] (hydrogen atom) | 4.460 |
| C-H | C#CC=[C]CC(=O)O + [H] (hydrogen atom) | 4.857 |
| C-H | C#CC=C[CH]C(=O)O + [H] (hydrogen atom) | 3.423 |
| O-H | C#CC=CCC([O])=O + [H] (hydrogen atom) | 4.773 |

CC(=O)C=CON=O

| bond | radicals formed | bond dissociation enthalpy (eV) |
| --- | --- | --- |
| C-C | [CH3] (methyl radical) + O=[C]C=CON=O | 3.642 |
| C-C | C[C]=O (acetyl radical) + [CH]=CON=O | 4.318 |
| C-O | [CH]=CC(C)=O + [O]N=O | 3.156 |
| N-O | CC(=O)C=C[O] + [N]=O | 0.809 |
| C-H | [CH2]C(=O)C=CON=O + [H] (hydrogen atom) | 4.164 |
| C-H | CC(=O)[C]=CON=O + [H] (hydrogen atom) | 4.932 |

C1CC2CCNCC2C1

| bond | radicals formed | bond dissociation enthalpy (eV) |
| --- | --- | --- |
| C-H | [CH]1CC2CCNCC2C1 + [H] (hydrogen atom) | 4.164 |
| C-H | [CH]1CCC2CNCCC12 + [H] (hydrogen atom) | 4.215 |
| C-H | C1C[C]2CCNCC2C1 + [H] (hydrogen atom) | 4.109 |
| C-H | [CH]1CNCC2CCCC12 + [H] (hydrogen atom) | 4.327 |
| C-H | [CH]1CC2CCCC2CN1 + [H] (hydrogen atom) | 3.983 |
| N-H | C1CC2CC[N]CC2C1 + [H] (hydrogen atom) | 4.135 |
| C-H | [CH]1NCCC2CCCC12 + [H] (hydrogen atom) | 3.971 |
| C-H | C1C[C]2CNCCC2C1 + [H] (hydrogen atom) | 4.181 |
| C-H | [CH]1CCC2CCNCC12 + [H] (hydrogen atom) | 4.211 |